Proton affinities (calculated, gas phase, 298.15 K, ±0.5 kcal/mol):

NCc1nocc1F

ion formed: atom; proton affinity (kcal/mol)
- [NH3+]Cc1nocc1F: N; 213.4
- NCc1[nH+]occ1F: N; 208.3

Cc1ccc(CO)nc1

- Cc1ccc(CO)[nH+]c1: N; 230.3